Computed positions (Å) and forces (eV/Å, ±0.009), one bond to hydrogen stretched or pressed. Atoms in the order of the SMILES, hydrogens last

molecule	bond	relaxed length (Å)	length (Å)	force on H, away from its neighbour (eV/Å)	energy above the relaxed shape (eV)
C=CCC/C(=N/CC(=O)OC)OC	C7–H21	1.088	1.414	-4.455	0.987
COP(=O)(Cc1ccco1)OC	C12–H21	1.088	1.306	-4.034	0.541

## C=CCC/C(=N/CC(=O)OC)OC

28
positions, forces
C 0.386 3.100 -1.681 -0.015 -0.020 0.009
C -0.226 2.090 -1.060 0.005 -0.005 -0.007
C -1.487 1.448 -1.548 -0.024 0.017 -0.010
C -1.296 -0.021 -1.957 -0.004 0.019 0.023
C -0.770 -0.836 -0.806 -0.021 -0.032 -0.002
N -1.541 -1.093 0.169 -0.017 -0.161 0.330
C -0.959 -1.790 1.292 -2.739 -0.880 1.974
C -0.021 -0.914 2.098 -0.329 -0.166 0.318
O 0.288 0.221 1.851 -0.002 0.041 -0.092
O 0.431 -1.589 3.168 0.063 0.004 -0.017
C 1.330 -0.846 3.998 -0.031 -0.007 -0.040
O 0.515 -1.272 -0.792 0.017 0.001 0.011
C 1.414 -0.905 -1.833 0.032 -0.025 0.007
H -0.017 3.527 -2.591 0.002 -0.002 0.006
H 1.294 3.533 -1.288 0.011 0.006 -0.001
H 0.191 1.687 -0.142 -0.002 0.009 -0.005
H -2.234 1.468 -0.752 0.015 0.001 -0.012
H -1.883 2.004 -2.400 0.005 -0.010 0.018
H -0.646 -0.081 -2.827 0.000 -0.009 -0.002
H -2.263 -0.440 -2.229 0.009 -0.005 0.004
H -1.990 -2.215 2.162 3.296 1.318 -2.693
H -0.388 -2.674 0.997 -0.268 -0.116 0.173
H 2.200 -0.534 3.427 0.020 0.009 0.002
H 0.833 0.033 4.399 0.001 0.005 -0.001
H 1.616 -1.521 4.796 0.004 -0.014 0.012
H 2.381 -1.292 -1.525 -0.015 0.009 -0.003
H 1.473 0.175 -1.943 -0.002 0.019 0.000
H 1.131 -1.363 -2.780 -0.010 -0.009 -0.002

## COP(=O)(Cc1ccco1)OC

23
positions, forces
C -2.571 -2.712 0.570 -0.016 -0.025 0.022
O -1.588 -2.160 -0.317 -0.002 0.007 -0.012
P -0.590 -1.084 0.254 0.094 -0.054 0.041
O 0.068 -1.400 1.521 -0.016 -0.043 -0.029
C 0.523 -0.865 -1.142 0.006 -0.006 -0.010
C 1.353 0.352 -0.942 -0.012 -0.003 -0.003
C 2.340 0.673 -0.067 -0.010 0.000 -0.016
C 2.670 2.043 -0.319 0.023 0.014 0.015
C 1.856 2.448 -1.322 -0.010 0.040 -0.034
O 1.041 1.431 -1.716 -0.006 -0.009 0.010
O -1.492 0.218 0.300 0.076 0.197 0.232
C -1.101 1.325 1.128 1.400 -1.301 2.892
H -3.323 -1.960 0.801 0.003 0.001 0.005
H -2.097 -3.062 1.484 -0.006 0.013 -0.023
H -3.030 -3.541 0.043 0.005 0.003 0.003
H -0.061 -0.774 -2.056 0.010 0.004 0.010
H 1.143 -1.759 -1.210 -0.007 0.003 0.000
H 2.753 0.017 0.678 0.011 -0.011 0.015
H 3.414 2.641 0.178 -0.012 -0.010 -0.006
H 1.742 3.373 -1.857 0.004 -0.025 0.019
H -0.551 0.888 2.229 -1.689 1.365 -3.400
H -2.006 1.880 1.351 0.040 -0.083 0.149
H -0.401 1.959 0.589 0.113 -0.077 0.122